## Bond lengths and angles of C=C/C=C(\C(=O)C=O)S(C)(=O)=O (computed, isolated molecules, atoms numbered as in the SMILES, hydrogens last)

bond     length (Å)
C1=C2    1.341
C2-C3    1.447
C3=C4    1.349
C4-C5    1.484
C5=O6    1.213
C5-C7    1.522
C7=O8    1.205
C4-S9    1.771
S9-C10   1.763
S9=O11   1.437
S9=O12   1.432
C1-H13   1.082
C1-H14   1.080
C2-H15   1.079
C3-H16   1.086
C7-H17   1.099
C10-H18  1.085
C10-H19  1.086
C10-H20  1.088

angle       value (degrees)
C1-C2-C3    120.2
C2-C3-C4    126.9
C3-C4-C5    124.9
C3-C4-S9    117.9
C5-C4-S9    116.6
C4-C5-O6    123.5
C4-C5-C7    119.9
O6-C5-C7    116.5
C5-C7-O8    121.3
C4-S9-C10   106.3
C4-S9-O11   105.2
C4-S9-O12   107.8
C10-S9-O11  108.7
C10-S9-O12  107.4